## Computed conformers (isolated molecules, atoms numbered as in the SMILES, hydrogens last, ±0.4 kJ/mol)

### CN[C@@]1(C#N)CC[C@H](B(O)O)C[C@@H]1F

{"conformer": "1", "shape": "C1-N2-C3-C4 47°; C7-C8-B9-O10 -154°; C8-B9-O10-H24 -178°; C8-B9-O11-H25 178°; N2 on C3 equatorial; C4 on C3 axial; B9 on C8 equatorial; F14 on C13 equatorial", "energy_above_the_lowest_kj_per_mol": 0.0}
{"conformer": "2", "shape": "C1-N2-C3-C4 53°; C7-C8-B9-O10 -176°; C8-B9-O10-H24 180°; C8-B9-O11-H25 179°; N2 on C3 axial; C4 on C3 equatorial; B9 on C8 axial; F14 on C13 axial", "energy_above_the_lowest_kj_per_mol": 1.6}
{"conformer": "3", "shape": "C1-N2-C3-C4 48°; C7-C8-B9-O10 74°; C8-B9-O10-H24 3°; C8-B9-O11-H25 -1°; N2 on C3 equatorial; C4 on C3 axial; B9 on C8 equatorial; F14 on C13 equatorial", "energy_above_the_lowest_kj_per_mol": 2.9}
{"conformer": "4", "shape": "C1-N2-C3-C4 -63°; C7-C8-B9-O10 -106°; C8-B9-O10-H24 5°; C8-B9-O11-H25 3°; N2 on C3 axial; C4 on C3 equatorial; B9 on C8 axial; F14 on C13 axial", "energy_above_the_lowest_kj_per_mol": 4.3}
{"conformer": "5", "shape": "C1-N2-C3-C4 66°; C7-C8-B9-O10 -177°; C8-B9-O10-H24 179°; C8-B9-O11-H25 179°; N2 on C3 axial; C4 on C3 equatorial; B9 on C8 axial; F14 on C13 axial", "energy_above_the_lowest_kj_per_mol": 11.2}

### CNC1(C(=O)[C@@]23CCC[C@@H]2CC[C@@](NN)([N+](=O)[O-])N3)CCC1

{"conformer": "1", "shape": "C1-N2-C3-C4 176°; N2-C3-C4-O5 133°; C3-C4-C6-C7 100°; C12-C13-N14-N15 177°; C13-N14-N15-H39 149°; C4 on C6 equatorial; C7 on C6 axial; C9 on C10 equatorial; N14 on C13 axial; N16 on C13 equatorial; hydrogen bond N19-H···N2 2.17 Å", "energy_above_the_lowest_kj_per_mol": 0.0}
{"conformer": "2", "shape": "C1-N2-C3-C4 -82°; N2-C3-C4-O5 141°; C3-C4-C6-C7 107°; C12-C13-N14-N15 53°; C13-N14-N15-H39 -93°; hydrogen bond N19-H···N2 2.03 Å", "energy_above_the_lowest_kj_per_mol": 7.9}
{"conformer": "3", "shape": "C1-N2-C3-C4 -172°; N2-C3-C4-O5 -144°; C3-C4-C6-C7 42°; C12-C13-N14-N15 -56°; C13-N14-N15-H39 -75°; hydrogen bond N2-H···O18 2.11 Å", "energy_above_the_lowest_kj_per_mol": 9.2}
{"conformer": "4", "shape": "C1-N2-C3-C4 -177°; N2-C3-C4-O5 169°; C3-C4-C6-C7 -171°; C12-C13-N14-N15 -179°; C13-N14-N15-H39 -36°; C4 on C6 equatorial; C7 on C6 axial; C9 on C10 equatorial; N14 on C13 axial; N16 on C13 equatorial; hydrogen bond N2-H···N19 2.23 Å; hydrogen bond N15-H···O18 2.27 Å", "energy_above_the_lowest_kj_per_mol": 11.5}
{"conformer": "5", "shape": "C1-N2-C3-C4 -175°; N2-C3-C4-O5 81°; C3-C4-C6-C7 43°; C12-C13-N14-N15 -178°; C13-N14-N15-H39 -37°; C4 on C6 equatorial; C7 on C6 axial; C9 on C10 equatorial; N14 on C13 axial; N16 on C13 equatorial; hydrogen bond N15-H···O17 2.22 Å", "energy_above_the_lowest_kj_per_mol": 26.2}

### CNC1(C(=O)[C@@]23CCC[C@@H]2CC[C@](NN)([N+](=O)[O-])N3)CCC1

{"conformer": "1", "shape": "C1-N2-C3-C4 -72°; N2-C3-C4-O5 117°; C3-C4-C6-C7 131°; C12-C13-N14-N15 71°; C13-N14-N15-H39 -90°; C4 on C6 equatorial; C7 on C6 axial; C9 on C10 equatorial; N14 on C13 equatorial; N16 on C13 axial; hydrogen bond N19-H···N2 2.10 Å", "energy_above_the_lowest_kj_per_mol": 0.0}
{"conformer": "2", "shape": "C1-N2-C3-C4 -170°; N2-C3-C4-O5 -134°; C3-C4-C6-C7 -83°; C12-C13-N14-N15 179°; C13-N14-N15-H39 -148°", "energy_above_the_lowest_kj_per_mol": 11.3}
{"conformer": "3", "shape": "C1-N2-C3-C4 63°; N2-C3-C4-O5 33°; C3-C4-C6-C7 72°; C12-C13-N14-N15 70°; C13-N14-N15-H39 28°; C4 on C6 equatorial; C7 on C6 axial; C9 on C10 equatorial; N14 on C13 equatorial; N16 on C13 axial", "energy_above_the_lowest_kj_per_mol": 13.3}
{"conformer": "4", "shape": "C1-N2-C3-C4 -71°; N2-C3-C4-O5 1°; C3-C4-C6-C7 101°; C12-C13-N14-N15 -174°; C13-N14-N15-H39 -149°", "energy_above_the_lowest_kj_per_mol": 18.2}
{"conformer": "5", "shape": "C1-N2-C3-C4 -63°; N2-C3-C4-O5 -30°; C3-C4-C6-C7 57°; C12-C13-N14-N15 171°; C13-N14-N15-H39 -27°; hydrogen bond N15-H···N19 2.28 Å; hydrogen bond N19-H···O18 1.96 Å", "energy_above_the_lowest_kj_per_mol": 18.6}

### CNC1(C(=O)C[C@@](C)(COc2cc[nH]c2)CC(C)=O)CCCC1

{"conformer": "1", "shape": "C1-N2-C3-C4 67°; N2-C3-C4-O5 26°; C3-C4-C6-C7 -173°; C4-C6-C7-C8 179°; C6-C7-C9-O10 -53°", "energy_above_the_lowest_kj_per_mol": 0.0}
{"conformer": "2", "shape": "C1-N2-C3-C4 67°; N2-C3-C4-O5 35°; C3-C4-C6-C7 167°; C4-C6-C7-C8 162°; C6-C7-C9-O10 57°", "energy_above_the_lowest_kj_per_mol": 4.0}
{"conformer": "3", "shape": "C1-N2-C3-C4 67°; N2-C3-C4-O5 17°; C3-C4-C6-C7 167°; C4-C6-C7-C8 79°; C6-C7-C9-O10 -57°", "energy_above_the_lowest_kj_per_mol": 5.7}
{"conformer": "4", "shape": "C1-N2-C3-C4 -76°; N2-C3-C4-O5 144°; C3-C4-C6-C7 -158°; C4-C6-C7-C8 59°; C6-C7-C9-O10 65°", "energy_above_the_lowest_kj_per_mol": 7.5}
{"conformer": "5", "shape": "C1-N2-C3-C4 58°; N2-C3-C4-O5 -134°; C3-C4-C6-C7 171°; C4-C6-C7-C8 178°; C6-C7-C9-O10 -176°", "energy_above_the_lowest_kj_per_mol": 8.6}

### CN[C@@]1(C(=O)N[C@@H]2NCC[C@@H]2C(=O)OC)CCOS1

{"conformer": "1", "shape": "C1-N2-C3-C4 -174°; N2-C3-C4-O5 -159°; C3-C4-N6-C7 -164°; C4-N6-C7-N8 -172°; C10-C11-C12-O13 -45°", "energy_above_the_lowest_kj_per_mol": 0.0}
{"conformer": "2", "shape": "C1-N2-C3-C4 67°; N2-C3-C4-O5 38°; C3-C4-N6-C7 -167°; C4-N6-C7-N8 -131°; C10-C11-C12-O13 141°", "energy_above_the_lowest_kj_per_mol": 0.3}
{"conformer": "3", "shape": "C1-N2-C3-C4 -178°; N2-C3-C4-O5 -160°; C3-C4-N6-C7 -165°; C4-N6-C7-N8 -173°; C10-C11-C12-O13 -47°", "energy_above_the_lowest_kj_per_mol": 0.5}
{"conformer": "4", "shape": "C1-N2-C3-C4 163°; N2-C3-C4-O5 -6°; C3-C4-N6-C7 179°; C4-N6-C7-N8 -162°; C10-C11-C12-O13 -38°; hydrogen bond N6-H···O18 2.17 Å", "energy_above_the_lowest_kj_per_mol": 1.0}
{"conformer": "5", "shape": "C1-N2-C3-C4 174°; N2-C3-C4-O5 149°; C3-C4-N6-C7 180°; C4-N6-C7-N8 -155°; C10-C11-C12-O13 -45°", "energy_above_the_lowest_kj_per_mol": 7.1}

### CN[C@@]1(C(=O)N[C@@H]2NCC[C@H]2C(=O)OC)CCOS1

{"conformer": "1", "shape": "C1-N2-C3-C4 68°; N2-C3-C4-O5 -147°; C3-C4-N6-C7 176°; C4-N6-C7-N8 -175°; C10-C11-C12-O13 93°", "energy_above_the_lowest_kj_per_mol": 0.0}
{"conformer": "2", "shape": "C1-N2-C3-C4 67°; N2-C3-C4-O5 38°; C3-C4-N6-C7 -178°; C4-N6-C7-N8 -170°; C10-C11-C12-O13 90°", "energy_above_the_lowest_kj_per_mol": 0.4}
{"conformer": "3", "shape": "C1-N2-C3-C4 -72°; N2-C3-C4-O5 145°; C3-C4-N6-C7 179°; C4-N6-C7-N8 -73°; C10-C11-C12-O13 -124°", "energy_above_the_lowest_kj_per_mol": 4.5}
{"conformer": "4", "shape": "C1-N2-C3-C4 67°; N2-C3-C4-O5 32°; C3-C4-N6-C7 -177°; C4-N6-C7-N8 -82°; C10-C11-C12-O13 16°", "energy_above_the_lowest_kj_per_mol": 6.5}
{"conformer": "5", "shape": "C1-N2-C3-C4 63°; N2-C3-C4-O5 44°; C3-C4-N6-C7 -178°; C4-N6-C7-N8 -171°; C10-C11-C12-O13 90°", "energy_above_the_lowest_kj_per_mol": 10.3}